Computed bond lengths and angles (gas phase, atoms numbered as in the SMILES, hydrogens last):

CNc1ncnc2ccnnc12:

bond	length (Å)
C1-N2	1.446
N2-C3	1.332
C3:N4	1.323
N4:C5	1.355
C5:N6	1.312
N6:C7	1.366
C7:C8	1.399
C8:C9	1.376
C9:N10	1.354
N10:N11	1.309
N11:C12	1.345
C12:C3	1.444
C12:C7	1.401

angle	value (degrees)
C1-N2-C3	122.4
N2-C3-N4	120.4
N2-C3-C12	119.2
N4-C3-C12	120.4
C3-N4-C5	116.5
N4-C5-N6	129.5
C5-N6-C7	114.5
N6-C7-C8	122.5
N6-C7-C12	122.3
C8-C7-C12	115.2
C7-C8-C9	117.2
C8-C9-N10	124.6
C9-N10-N11	118.8
N10-N11-C12	119.6

CNc1ncnc2cnccc12:

bond	length (Å)
C1-N2	1.448
N2-C3	1.347
C3:N4	1.320
N4:C5	1.356
C5:N6	1.307
N6:C7	1.367
C7:C8	1.417
C8:N9	1.314
N9:C10	1.356
C10:C11	1.373
C11:C12	1.408
C12:C3	1.440
C12:C7	1.400

angle	value (degrees)
C1-N2-C3	121.8
N2-C3-N4	118.1
N2-C3-C12	120.9
N4-C3-C12	121.1
C3-N4-C5	117.0
N4-C5-N6	128.5
C5-N6-C7	114.8
N6-C7-C8	119.1
N6-C7-C12	123.1
C8-C7-C12	117.8
C7-C8-N9	123.9
C8-N9-C10	117.6
N9-C10-C11	123.7
C10-C11-C12	118.8